# Computed geometry and vibrations (isolated molecules, Å, at the energy minimum)

## CCOC[C@@](C)([C@@H](N)Br)n1nnnc1C(N)(N)OC, C9H20BrN7O2

39
C9H20BrN7O2
C -0.8638 1.7582 1.0629
O -1.4099 2.2288 -0.1597
H 3.9750 0.4432 0.3490
H -2.3904 2.5335 2.1206
H -1.1992 0.6944 -2.0777
C -1.3452 0.3150 1.1553
N -1.9920 -0.0964 2.2265
N -1.1874 -0.7431 0.3226
H 0.9367 2.6930 1.1646
H -0.9917 -1.9746 -2.8248
H 4.5596 -0.6907 1.5702
N 0.5585 1.7592 1.2093
C -0.5186 -1.0336 -0.9687
C -0.2686 0.2027 -1.8191
N -1.3803 2.5882 2.1177
H 1.0435 1.1109 0.6052
H 0.3805 0.9135 -1.3251
O 1.6689 -0.7677 -0.0647
H 3.3771 -1.9035 -0.2659
H 0.0893 3.4599 -0.9057
N -1.3483 -3.3556 -1.3639
H 1.2413 -2.1263 -1.5666
N -2.2229 -1.4133 2.0602
H 0.6355 -2.5528 0.0427
C 2.8242 -1.3625 0.5093
C -1.3647 -2.0213 -1.8069
H 2.5162 -2.0860 1.2706
C 0.8102 -1.7226 -0.6436
H -1.0343 4.2319 0.2440
H -1.5784 3.8056 -1.3941
H 0.2330 -0.1323 -2.7273
H 3.1036 0.2635 1.8799
N -1.7426 -1.8120 0.9394
C -0.9479 3.5054 -0.5627
Br -3.2196 -1.2606 -2.0335
H -1.8066 -3.9701 -2.0194
H -1.7525 -3.4483 -0.4417
H -1.0547 2.2338 3.0066
C 3.6666 -0.2672 1.1142

Vibrational wavenumbers, cm⁻¹: 32, 46, 55, 71, 73, 87, 100, 115, 135, 164, 173, 192, 204, 220, 237, 263, 276, 279, 294, 302, 315, 332, 338, 354, 384, 403, 425, 453, 464, 482, 532, 549, 555, 606, 627, 677, 706, 739, 751, 772, 827, 850, 874, 896, 916, 949, 966, 993, 1025, 1040, 1062, 1102, 1105, 1126, 1135, 1153, 1162, 1166, 1181, 1184, 1191, 1206, 1215, 1229, 1238, 1251, 1278, 1309, 1316, 1327, 1343, 1362, 1386, 1412, 1428, 1430, 1443, 1456, 1467, 1492, 1496, 1502, 1506, 1509, 1513, 1526, 1530, 1535, 1651, 1653, 1657, 3000, 3010, 3015, 3040, 3048, 3063, 3082, 3097, 3130, 3133, 3135, 3148, 3161, 3204, 3520, 3521, 3522, 3608, 3624, 3638
Zero-point energy: 204.5 kcal/mol
Entropy at 298.15 K (vibrations below 60 cm^-1 counted as 60): 624.2 J/(mol K)
Rotational constants (GHz): 0.370, 0.253, 0.202

## CCc1sc(Cl)nc1C(=O)Nc1ccccc1CN, C13H14ClN3OS

33
C13H14ClN3OS
H 3.1383 -1.2355 -2.5900
C -0.6314 0.2821 0.6178
H 2.7336 -0.2215 -1.2088
N 0.1074 -0.3890 -0.3014
H -2.2192 0.3563 -4.1848
C -1.7247 2.8165 3.1422
C -0.8812 0.4573 3.1289
C -2.0870 1.3365 3.2508
H 1.9708 -3.0333 -1.4195
O -1.5475 1.0527 0.3695
N 2.2181 -2.2015 -0.9005
H -1.0129 3.1025 3.9163
S -0.0580 -0.1097 4.5329
N 0.9019 -0.7762 2.2553
H -2.7797 1.0744 2.4548
C -1.2953 0.0558 -3.7110
H -1.2853 3.0178 2.1678
H -2.0587 0.3481 -1.7204
C -0.2066 -0.3222 -4.4844
Cl 2.3785 -1.7921 4.2071
H -0.2717 -0.3198 -5.5629
C -0.2164 0.0012 2.0206
C 2.3894 -1.0652 -1.8116
H 3.0748 -2.3949 -0.4001
H 0.8202 -1.0284 0.0423
C -0.0314 -0.3352 -1.6981
H -2.6158 3.4324 3.2523
C 1.0892 -0.9021 3.5227
H -2.5761 1.1384 4.2058
C 1.0850 -0.7047 -2.4695
C 0.9746 -0.7011 -3.8551
C -1.2175 0.0488 -2.3225
H 1.8347 -0.9881 -4.4466

Vibrational wavenumbers, cm⁻¹: 21, 36, 55, 65, 86, 99, 114, 144, 151, 170, 191, 219, 232, 257, 284, 300, 315, 352, 368, 388, 410, 434, 458, 495, 549, 570, 589, 607, 629, 692, 698, 741, 750, 769, 779, 785, 823, 832, 859, 879, 891, 946, 963, 979, 995, 999, 1048, 1070, 1072, 1091, 1113, 1138, 1170, 1177, 1182, 1221, 1233, 1278, 1293, 1310, 1328, 1346, 1354, 1370, 1410, 1422, 1481, 1492, 1495, 1502, 1508, 1514, 1518, 1566, 1587, 1638, 1653, 1659, 1724, 3013, 3042, 3052, 3059, 3112, 3127, 3139, 3171, 3188, 3206, 3246, 3437, 3508, 3598
Zero-point energy: 161.3 kcal/mol
Entropy at 298.15 K (vibrations below 60 cm^-1 counted as 60): 578.6 J/(mol K)
Rotational constants (GHz): 0.500, 0.187, 0.140

## CS(=O)(=O)/C=C\[C@@H]1C[C@@H]1OC(F)(F)F, C7H9F3O3S

23
C7H9F3O3S
H -0.0890 1.8059 -2.9066
H 1.4848 0.0109 0.7727
H -0.7231 -1.8651 -0.3337
H 0.1066 -2.5501 1.8592
C 0.5889 -1.5990 2.0295
F -2.3634 1.3566 2.3746
C 0.6372 -0.6508 0.8402
C 0.4149 -0.7822 -1.6688
O 2.0554 0.0897 -3.4416
H 1.4260 -1.6092 2.7084
H -0.0765 -1.2133 -2.5297
O -1.6694 -0.6951 1.8609
C 0.7055 1.9087 -2.1729
F -3.6703 -0.0470 1.3914
O 2.5997 0.5382 -1.0597
S 1.6313 0.4053 -2.1107
C -0.2911 -0.4149 2.0096
C -2.4194 0.3570 1.4904
H 1.4078 2.6819 -2.4773
H 0.3043 2.1178 -1.1848
F -2.0461 0.8683 0.3119
C 0.0737 -1.1345 -0.4251
H -0.0879 0.4210 2.6619

Vibrational wavenumbers, cm⁻¹: 14, 24, 35, 76, 135, 149, 168, 212, 221, 263, 291, 343, 348, 400, 425, 443, 488, 518, 567, 604, 626, 650, 696, 721, 756, 800, 806, 842, 880, 926, 975, 978, 1000, 1036, 1052, 1069, 1135, 1144, 1174, 1181, 1199, 1238, 1272, 1273, 1315, 1340, 1354, 1372, 1415, 1431, 1458, 1462, 1496, 1678, 3058, 3153, 3156, 3164, 3173, 3194, 3202, 3228, 3256
Zero-point energy: 103.0 kcal/mol
Entropy at 298.15 K (vibrations below 60 cm^-1 counted as 60): 493.0 J/(mol K)
Rotational constants (GHz): 1.170, 0.328, 0.294